Electron affinities of radicals, calculated (gas phase, 298.15 K, ±0.4 kcal/mol)

radical	anion	electron affinity (kcal/mol)
CPC[O]	CPC[O-]	45.0